## Conformers, computed (gas phase, atoms numbered as in the SMILES, hydrogens last, ±0.1 kcal/mol)

### C[S@](=O)C[C@](N)(C#N)C(N)=O

conformer	shape	relative energy (kcal/mol)
1	C1-S2-C4-C5 175°; S2-C4-C5-N6 -62°; C4-C5-N6-H17 31°; C4-C5-C9-N10 -141°; C5-C9-N10-H19 -179°; hydrogen bond N6-H···O3 2.03 Å	0.00
2	C1-S2-C4-C5 83°; S2-C4-C5-N6 64°; C4-C5-N6-H17 -52°; C4-C5-C9-N10 -104°; C5-C9-N10-H19 2°; hydrogen bond N6-H···O3 1.98 Å	0.74
3	C1-S2-C4-C5 178°; S2-C4-C5-N6 153°; C4-C5-N6-H17 -90°; C4-C5-C9-N10 41°; C5-C9-N10-H19 175°; hydrogen bond N6-H···O11 2.05 Å; hydrogen bond N10-H···O3 1.79 Å	0.76
4	C1-S2-C4-C5 162°; S2-C4-C5-N6 -76°; C4-C5-N6-H17 51°; C4-C5-C9-N10 -101°; C5-C9-N10-H19 18°; hydrogen bond N6-H···O3 2.05 Å	3.22

### C[S@](=O)C[C@@](N)(C#N)C(N)=O

conformer	shape	relative energy (kcal/mol)
1	C1-S2-C4-C5 174°; S2-C4-C5-N6 -68°; C4-C5-N6-H17 40°; C4-C5-C9-N10 109°; C5-C9-N10-H19 -2°; hydrogen bond N6-H···O3 2.03 Å	0.00
2	C1-S2-C4-C5 169°; S2-C4-C5-N6 -68°; C4-C5-N6-H17 57°; C4-C5-C9-N10 155°; C5-C9-N10-H19 1°; hydrogen bond N6-H···O3 2.17 Å	1.69
3	C1-S2-C4-C5 171°; S2-C4-C5-N6 -67°; C4-C5-N6-H17 -77°; C4-C5-C9-N10 -101°; C5-C9-N10-H19 -178°; hydrogen bond N6-H···O3 2.12 Å	2.16

### C[S@](=O)C[C@](N)(C#N)CN

conformer	shape	relative energy (kcal/mol)
1	C1-S2-C4-C5 -172°; S2-C4-C5-N6 -172°; C4-C5-N6-H16 -49°; C4-C5-C9-N10 -57°; C5-C9-N10-H20 93°; hydrogen bond N10-H···O3 2.21 Å	0.00
2	C1-S2-C4-C5 91°; S2-C4-C5-N6 66°; C4-C5-N6-H16 -68°; C4-C5-C9-N10 -179°; C5-C9-N10-H20 -80°; hydrogen bond N6-H···O3 2.10 Å	0.56
3	C1-S2-C4-C5 168°; S2-C4-C5-N6 -75°; C4-C5-N6-H16 175°; C4-C5-C9-N10 56°; C5-C9-N10-H20 -166°; hydrogen bond N6-H···O3 2.10 Å	0.97
4	C1-S2-C4-C5 88°; S2-C4-C5-N6 65°; C4-C5-N6-H16 -176°; C4-C5-C9-N10 -56°; C5-C9-N10-H20 -180°; hydrogen bond N6-H···O3 2.00 Å	1.11
5	C1-S2-C4-C5 166°; S2-C4-C5-N6 -78°; C4-C5-N6-H16 58°; C4-C5-C9-N10 57°; C5-C9-N10-H20 -68°; hydrogen bond N6-H···O3 2.13 Å	2.11

### C[S@](=O)C[C@@](N)(C#N)CN

conformer	shape	relative energy (kcal/mol)
1	C1-S2-C4-C5 170°; S2-C4-C5-N6 -74°; C4-C5-N6-H16 52°; C4-C5-C9-N10 -63°; C5-C9-N10-H20 -76°; hydrogen bond N6-H···O3 2.10 Å	0.00
2	C1-S2-C4-C5 172°; S2-C4-C5-N6 -71°; C4-C5-N6-H16 47°; C4-C5-C9-N10 56°; C5-C9-N10-H20 180°; hydrogen bond N6-H···O3 2.07 Å	0.59
3	C1-S2-C4-C5 171°; S2-C4-C5-N6 -72°; C4-C5-N6-H16 169°; C4-C5-C9-N10 176°; C5-C9-N10-H20 -63°; hydrogen bond N6-H···O3 2.08 Å	0.89
4	C1-S2-C4-C5 171°; S2-C4-C5-N6 -73°; C4-C5-N6-H16 52°; C4-C5-C9-N10 -68°; C5-C9-N10-H20 65°; hydrogen bond N6-H···O3 2.09 Å	1.41
5	C1-S2-C4-C5 170°; S2-C4-C5-N6 -73°; C4-C5-N6-H16 52°; C4-C5-C9-N10 171°; C5-C9-N10-H20 147°; hydrogen bond N6-H···O3 2.11 Å	1.70

### C[S@](=O)C[C@](N)(C#N)Cc1ccccc1

conformer	shape	relative energy (kcal/mol)
1	C1-S2-C4-C5 164°; S2-C4-C5-N6 -76°; C4-C5-N6-H21 176°; C4-C5-C9-C10 -178°; C5-C9-C10-C11 94°; hydrogen bond N6-H···O3 2.11 Å	0.00
2	C1-S2-C4-C5 172°; S2-C4-C5-N6 -66°; C4-C5-N6-H21 -70°; C4-C5-C9-C10 53°; C5-C9-C10-C11 76°; hydrogen bond N6-H···O3 2.12 Å	0.31
3	C1-S2-C4-C5 169°; S2-C4-C5-N6 -66°; C4-C5-N6-H21 47°; C4-C5-C9-C10 55°; C5-C9-C10-C11 79°; hydrogen bond N6-H···O3 2.10 Å	0.34
4	C1-S2-C4-C5 -175°; S2-C4-C5-N6 171°; C4-C5-N6-H21 63°; C4-C5-C9-C10 -66°; C5-C9-C10-C11 -87°	0.95

### C[S@](=O)C[C@@](N)(C#N)Cc1ccccc1

conformer	shape	relative energy (kcal/mol)
1	C1-S2-C4-C5 170°; S2-C4-C5-N6 -73°; C4-C5-N6-H21 55°; C4-C5-C9-C10 175°; C5-C9-C10-C11 86°; hydrogen bond N6-H···O3 2.10 Å	0.00
2	C1-S2-C4-C5 170°; S2-C4-C5-N6 -72°; C4-C5-N6-H21 173°; C4-C5-C9-C10 -58°; C5-C9-C10-C11 99°; hydrogen bond N6-H···O3 2.09 Å	0.25
3	C1-S2-C4-C5 169°; S2-C4-C5-N6 -72°; C4-C5-N6-H21 170°; C4-C5-C9-C10 46°; C5-C9-C10-C11 73°; hydrogen bond N6-H···O3 2.06 Å	1.23
4	C1-S2-C4-C5 -98°; S2-C4-C5-N6 -60°; C4-C5-N6-H21 -177°; C4-C5-C9-C10 175°; C5-C9-C10-C11 -94°	1.80
5	C1-S2-C4-C5 167°; S2-C4-C5-N6 44°; C4-C5-N6-H21 -69°; C4-C5-C9-C10 -52°; C5-C9-C10-C11 98°	2.17